Computed isomers of C12H9F3O2 (isolated molecules, 298.15 K, from a machine-learned potential, ±0.3 kcal/mol)

isomer	enthalpy above the lowest of these (kcal/mol)
C=C/C=C(\O)C(=O)c1ccc(C(F)(F)F)cc1	0.0
C=C/C=C(/O)C(=O)c1ccc(C(F)(F)F)cc1	4.7